Computed bonds broken and formed (gas phase, 298.15 K, bond dissociation enthalpies in kcal/mol, ±0.5 kcal/mol):

CC(=O)c1cscc1C1CC1 + Cl → CC(=O)Cl + c1cc(C2CC2)cs1: ΔH 4.1 kcal/mol
  broken: C-C in CC(=O)c1cscc1C1CC1 99.7, Cl-H in Cl 103.0
  formed: C-Cl in CC(=O)Cl 84.2, C-H in c1cc(C2CC2)cs1 114.4